**Geometry and vibrations (computed, gas phase, Å, at the energy minimum)**

CCN1C[C@@H](O[C@H](N)S(C)(=O)=O)[C@@]2(C(N)=O)C[C@H](OC)[C@@H]2C1, C13H25N3O5S

47
CCN1C[C@@H](O[C@H](N)S(C)(=O)=O)[C@@]2(C(N)=O)C[C@H](OC)[C@@H]2C1
C 4.177 0.558 1.527
C 2.918 0.452 2.369
N 1.688 0.503 1.583
C 1.478 -0.713 0.786
C 0.424 -0.511 -0.322
O -0.117 -1.807 -0.585
C -0.752 -1.900 -1.836
N -1.800 -2.854 -1.882
S 0.507 -2.470 -3.029
C -0.279 -2.234 -4.590
O 0.690 -3.877 -2.813
O 1.633 -1.583 -2.945
C -0.646 0.470 0.191
C -0.426 1.846 -0.462
N 0.721 2.483 -0.159
O -1.223 2.276 -1.284
C -2.178 0.229 0.246
C -2.141 0.836 1.687
O -2.160 2.239 1.723
C -3.393 2.788 1.304
C -0.690 0.354 1.724
C 0.534 0.834 2.457
H 4.153 1.461 0.918
H 4.307 -0.295 0.864
H 5.050 0.605 2.175
H 2.882 1.295 3.061
H 2.945 -0.460 2.983
H 2.418 -0.990 0.318
H 1.164 -1.562 1.410
H 0.911 -0.137 -1.223
H -1.107 -0.920 -2.168
H -1.453 -3.766 -1.611
H -2.559 -2.584 -1.272
H -1.187 -2.827 -4.615
H -0.484 -1.176 -4.727
H 0.436 -2.580 -5.333
H 0.933 3.321 -0.667
H 1.401 2.014 0.432
H -2.770 0.733 -0.511
H -2.418 -0.831 0.304
H -2.845 0.426 2.417
H -3.361 3.848 1.536
H -4.227 2.326 1.840
H -3.533 2.662 0.229
H -0.772 -0.723 1.895
H 0.627 0.331 3.429
H 0.524 1.911 2.626

Vibrational wavenumbers, cm⁻¹: 23, 40, 48, 59, 74, 75, 89, 99, 109, 125, 142, 177, 186, 197, 206, 215, 232, 243, 250, 266, 304, 314, 325, 330, 341, 366, 374, 385, 408, 431, 454, 477, 494, 505, 510, 544, 558, 595, 612, 641, 707, 715, 734, 770, 781, 810, 817, 827, 834, 873, 883, 939, 954, 973, 980, 990, 1012, 1034, 1050, 1051, 1075, 1088, 1106, 1111, 1120, 1130, 1149, 1165, 1176, 1182, 1185, 1187, 1195, 1204, 1212, 1239, 1244, 1245, 1256, 1285, 1288, 1304, 1330, 1340, 1349, 1358, 1372, 1374, 1376, 1388, 1398, 1400, 1411, 1428, 1429, 1449, 1457, 1468, 1473, 1484, 1498, 1500, 1502, 1511, 1516, 1518, 1524, 1621, 1651, 1728, 2953, 2972, 2974, 3004, 3018, 3031, 3043, 3047, 3063, 3063, 3079, 3080, 3083, 3085, 3123, 3124, 3136, 3143, 3165, 3166, 3186, 3390, 3510, 3608, 3681
Zero-point energy: 250.6 kcal/mol
Entropy at 298.15 K (vibrations below 60 cm^-1 counted as 60): 669.2 J/(mol K)
Rotational constants (GHz): 0.355, 0.196, 0.153

CC(=O)CN[C@@]1(C(C)(C)CCC[C@@H]2CCCCCO2)CCCNC1, C20H38N2O2

62
CC(=O)CN[C@@]1(C(C)(C)CCC[C@@H]2CCCCCO2)CCCNC1
C 3.486 0.356 4.649
C 3.677 1.126 3.371
O 4.168 2.234 3.350
C 3.282 0.450 2.064
N 2.331 -0.641 2.217
C 1.178 -0.753 1.298
C -0.045 0.057 1.867
C -0.623 -0.634 3.104
C 0.412 1.451 2.315
C -1.173 0.321 0.842
C -1.913 -0.848 0.199
C -3.099 -0.395 -0.649
C -2.720 0.496 -1.823
C -3.954 0.878 -2.636
C -3.674 1.382 -4.053
C -2.425 2.252 -4.206
C -1.152 1.424 -4.365
C -0.735 0.656 -3.124
O -1.743 -0.191 -2.600
C 1.507 -0.338 -0.150
C 2.625 -1.181 -0.756
C 2.279 -2.656 -0.654
N 2.046 -2.985 0.748
C 0.889 -2.267 1.281
H 3.953 -0.626 4.564
H 2.426 0.176 4.816
H 3.917 0.912 5.475
H 4.226 0.107 1.623
H 2.917 1.238 1.411
H 2.828 -1.519 2.136
H 0.171 -0.847 3.821
H -1.349 0.024 3.584
H -1.131 -1.568 2.868
H 1.118 1.395 3.140
H 0.866 2.020 1.504
H -0.454 2.016 2.663
H -0.772 0.967 0.058
H -1.917 0.929 1.368
H -2.277 -1.530 0.970
H -1.252 -1.420 -0.450
H -3.825 0.144 -0.033
H -3.610 -1.275 -1.049
H -2.259 1.414 -1.442
H -4.624 0.017 -2.695
H -4.486 1.646 -2.068
H -3.572 0.527 -4.723
H -4.550 1.936 -4.394
H -2.329 2.940 -3.361
H -2.537 2.874 -5.095
H -0.316 2.071 -4.644
H -1.297 0.718 -5.186
H -0.412 1.358 -2.345
H 0.111 0.008 -3.357
H 1.754 0.724 -0.206
H 0.615 -0.477 -0.763
H 2.768 -0.905 -1.802
H 3.570 -1.001 -0.241
H 3.097 -3.273 -1.027
H 1.392 -2.860 -1.274
H 1.904 -3.979 0.857
H 0.730 -2.610 2.302
H -0.018 -2.465 0.704

Vibrational wavenumbers, cm⁻¹: 17, 22, 24, 41, 46, 63, 86, 95, 121, 134, 142, 147, 166, 193, 201, 222, 237, 250, 274, 290, 296, 309, 323, 334, 338, 344, 348, 352, 371, 373, 401, 430, 436, 445, 466, 472, 492, 506, 525, 540, 557, 569, 586, 607, 711, 736, 757, 764, 788, 800, 805, 822, 844, 858, 878, 885, 889, 902, 912, 934, 937, 947, 956, 958, 976, 989, 1006, 1010, 1016, 1019, 1036, 1060, 1067, 1071, 1086, 1089, 1108, 1116, 1127, 1137, 1145, 1156, 1160, 1172, 1185, 1193, 1198, 1216, 1225, 1227, 1242, 1255, 1262, 1267, 1279, 1290, 1294, 1306, 1316, 1324, 1330, 1334, 1348, 1352, 1358, 1363, 1371, 1377, 1382, 1386, 1391, 1392, 1395, 1400, 1402, 1409, 1413, 1418, 1424, 1433, 1456, 1464, 1474, 1476, 1480, 1482, 1484, 1489, 1490, 1493, 1496, 1498, 1502, 1504, 1505, 1507, 1510, 1516, 1519, 1527, 1562, 1767, 2939, 2981, 2989, 3000, 3005, 3019, 3020, 3024, 3025, 3031, 3036, 3037, 3037, 3042, 3045, 3047, 3049, 3062, 3063, 3068, 3072, 3073, 3079, 3083, 3085, 3085, 3098, 3100, 3103, 3107, 3113, 3118, 3120, 3135, 3138, 3165, 3507, 3540
Zero-point energy: 357.4 kcal/mol
Entropy at 298.15 K (vibrations below 60 cm^-1 counted as 60): 699.5 J/(mol K)
Rotational constants (GHz): 0.390, 0.117, 0.115

C[P@@](CB(O)O)c1scc2c1CCCN2, C9H15BNO2PS

30
C[P@@](CB(O)O)c1scc2c1CCCN2
C -2.094 2.842 -0.070
P -1.838 1.139 -0.705
C -0.651 1.479 -2.090
B 0.586 2.384 -1.732
O 1.593 1.997 -0.896
O 0.662 3.631 -2.279
C -0.717 0.477 0.565
S -0.288 1.336 1.993
C 0.641 0.031 2.597
C 0.636 -1.030 1.730
C -0.160 -0.784 0.567
C -0.388 -1.860 -0.460
C 0.663 -2.961 -0.326
C 0.836 -3.359 1.130
N 1.353 -2.219 1.877
H -2.606 3.410 -0.846
H -2.735 2.812 0.810
H -1.164 3.355 0.180
H -1.243 1.931 -2.888
H -0.326 0.503 -2.458
H 1.411 1.166 -0.450
H 1.447 4.094 -1.976
H 1.153 0.112 3.541
H -0.380 -1.450 -1.470
H -1.385 -2.285 -0.310
H 1.624 -2.609 -0.704
H 0.370 -3.830 -0.914
H -0.126 -3.709 1.527
H 1.554 -4.172 1.220
H 1.571 -2.431 2.837

Vibrational wavenumbers, cm⁻¹: 19, 30, 64, 81, 108, 127, 129, 178, 206, 236, 247, 282, 301, 325, 344, 378, 415, 416, 438, 494, 517, 537, 552, 576, 620, 641, 668, 697, 701, 726, 734, 774, 816, 822, 867, 882, 894, 906, 921, 975, 997, 1036, 1038, 1047, 1080, 1100, 1113, 1151, 1198, 1207, 1213, 1228, 1298, 1330, 1354, 1362, 1373, 1379, 1420, 1426, 1442, 1469, 1473, 1476, 1488, 1492, 1493, 1520, 1609, 2970, 3024, 3030, 3042, 3047, 3083, 3094, 3095, 3103, 3118, 3132, 3240, 3591, 3820, 3843
Zero-point energy: 151.1 kcal/mol
Entropy at 298.15 K (vibrations below 60 cm^-1 counted as 60): 527.7 J/(mol K)
Rotational constants (GHz): 0.777, 0.340, 0.314

C=C[C@@H]1CCCOC1, C7H12O

20
C=C[C@@H]1CCCOC1
C 0.424 3.067 0.010
C 0.016 1.909 -0.510
C 0.061 0.596 0.204
C 0.939 -0.416 -0.535
C 0.850 -1.785 0.129
C -0.604 -2.197 0.273
O -1.344 -1.235 1.003
C -1.345 0.018 0.349
H 0.821 3.116 1.015
H 0.374 3.988 -0.552
H -0.375 1.890 -1.523
H 0.464 0.750 1.209
H 1.969 -0.061 -0.571
H 0.589 -0.491 -1.570
H 1.303 -1.747 1.122
H 1.388 -2.535 -0.453
H -0.702 -3.133 0.819
H -1.055 -2.327 -0.720
H -1.974 0.677 0.946
H -1.799 -0.084 -0.647

Vibrational wavenumbers, cm⁻¹: 78, 124, 244, 271, 294, 382, 421, 454, 501, 575, 671, 823, 869, 890, 935, 940, 965, 981, 1009, 1023, 1055, 1127, 1145, 1153, 1194, 1212, 1248, 1292, 1310, 1323, 1328, 1344, 1374, 1385, 1401, 1421, 1465, 1484, 1494, 1499, 1512, 1692, 2963, 2976, 3014, 3039, 3039, 3081, 3090, 3107, 3110, 3130, 3144, 3236
Zero-point energy: 112.7 kcal/mol
Entropy at 298.15 K (vibrations below 60 cm^-1 counted as 60): 360.2 J/(mol K)
Rotational constants (GHz): 4.314, 1.367, 1.132